Tautomers, calculated (gas phase, 298.15 K, from a machine-learned potential, ±0.02 eV):

| tautomer A | tautomer B | ΔH (A to B) (eV) | ΔG (A to B) (eV) |
| --- | --- | --- | --- |
| C=C(O)OC1COC(Cc2ccccc2)C1 | CC(=O)OC1COC(Cc2ccccc2)C1 | -1.163 | -1.164 |
| CC#CC1C(=O)N=C(O)C1C#N | CC#CC1C(=O)NC(=O)C1C#N | -0.678 | -0.682 |
| CC#CC1=C(O)N=C(O)C1C#N | CC#CC1C(=O)NC(=O)C1C#N | -1.080 | -1.077 |
| CC#CC1C(O)=NC(=O)C1C#N | CC#CC1C(=O)NC(=O)C1C#N | -0.644 | -0.649 |
| CC#Cc1c(O)[nH]c(O)c1C#N | CC#CC1C(=O)NC(=O)C1C#N | -0.779 | -0.754 |
| OC(C=S)OCC1CC1 | O=C(CS)OCC1CC1 | -1.196 | -1.223 |
| OC(=CS)OCC1CC1 | O=C(CS)OCC1CC1 | -0.919 | -0.929 |
| OC(=NCF)NCF | O=C(NCF)NCF | -0.622 | -0.613 |